**Computed vibrations (isolated molecules, harmonic)**

N#C[C@@](O)(Cc1ccc(Cl)cc1)[C@@H]1CO1, C11H10ClNO2

Vibrational wavenumbers, cm⁻¹: 37, 43, 69, 98, 127, 148, 174, 214, 255, 286, 326, 336, 380, 394, 418, 464, 466, 513, 517, 572, 634, 643, 684, 723, 751, 828, 842, 845, 866, 913, 918, 965, 985, 996, 1037, 1069, 1092, 1111, 1117, 1121, 1145, 1168, 1175, 1200, 1235, 1264, 1293, 1318, 1344, 1351, 1394, 1439, 1446, 1482, 1529, 1533, 1621, 1648, 2282, 3059, 3112, 3130, 3150, 3173, 3198, 3212, 3214, 3232, 3740
Zero-point energy: 496.8 kJ/mol
Entropy at 298.15 K (vibrations below 60 cm^-1 counted as 60): 489.3 J/(mol K)
Rotational constants (GHz): 1.317, 0.270, 0.256

N#C[C@@](O)(Cc1ccc(Cl)cc1)OC(F)(F)F, C10H7ClF3NO2

Vibrational wavenumbers, cm⁻¹: 30, 37, 54, 66, 87, 126, 153, 171, 198, 226, 301, 330, 353, 364, 397, 401, 416, 436, 472, 498, 520, 550, 582, 622, 642, 646, 683, 717, 751, 806, 831, 848, 849, 893, 970, 972, 989, 1037, 1050, 1063, 1122, 1126, 1200, 1201, 1215, 1233, 1239, 1286, 1303, 1320, 1333, 1349, 1422, 1440, 1481, 1532, 1619, 1647, 2302, 3077, 3134, 3178, 3197, 3215, 3217, 3744
Zero-point energy: 420.3 kJ/mol
Entropy at 298.15 K (vibrations below 60 cm^-1 counted as 60): 523.8 J/(mol K)
Rotational constants (GHz): 0.816, 0.223, 0.195